# Computed electron affinities of radicals (isolated molecules, 298.15 K, from a machine-learned potential, ±1.9 kJ/mol)

radical,anion,electron affinity (kJ/mol)
C=CC1[CH]C(=O)NC1,C=CC1[CH-]C(=O)NC1,158.9
COC[N]CF,COC[N-]CF,186.3
CS(=O)[CH]CC(N)=O,CS(=O)[CH-]CC(N)=O,200.8
CS(=O)C[CH]C(N)=O,CS(=O)C[CH-]C(N)=O,209.3
[CH2]S(=O)CCC(N)=O,[CH2-]S(=O)CCC(N)=O,219.9
CC(C[O])C[N+](=O)[O-],CC(C[O-])C[N+](=O)[O-],242.5
C=CC1C[N]C(=O)C1,C=CC1C[N-]C(=O)C1,260.0
CS(=O)CCC([NH])=O,CS(=O)CCC([NH-])=O,323.1